# Computed geometry and vibrations (gas phase, Å, at the energy minimum)

## COC(CF)(OC)C(C)C, C7H15FO2

Harmonic vibrations (cm^-1): 65, 116, 133, 144, 166, 189, 193, 223, 248, 268, 277, 311, 344, 352, 421, 446, 468, 558, 648, 750, 887, 934, 945, 972, 995, 1052, 1087, 1104, 1127, 1166, 1181, 1186, 1189, 1205, 1222, 1228, 1272, 1336, 1356, 1380, 1407, 1426, 1428, 1468, 1477, 1496, 1499, 1505, 1508, 1510, 1518, 1522, 1527, 1533, 3028, 3031, 3040, 3046, 3047, 3085, 3098, 3102, 3108, 3118, 3128, 3142, 3144, 3145, 3146
Zero-point energy: 137.8 kcal/mol
Entropy at 298.15 K (vibrations below 60 cm^-1 counted as 60): 444.0 J/(mol K)
Rotational constants (GHz): 1.385, 1.356, 0.946

25
COC(CF)(OC)C(C)C C7H15FO2
C -2.0801 -1.4632 0.7419
O -0.7841 -0.9140 0.9215
C -0.3060 -0.1313 -0.1379
C -0.4137 -0.8466 -1.4838
F 0.0695 -2.1394 -1.4018
O -1.1355 0.9937 -0.3623
C -1.2726 1.8779 0.7369
C 1.1191 0.2687 0.2641
C 1.7232 1.2881 -0.6949
C 2.0470 -0.9316 0.4256
H -2.7855 -0.7069 0.3954
H -2.3926 -1.8264 1.7162
H -2.0608 -2.2975 0.0400
H -1.4583 -0.8896 -1.7846
H 0.1534 -0.3112 -2.2418
H -0.3733 2.4771 0.8896
H -2.0993 2.5384 0.4927
H -1.4994 1.3328 1.6532
H 1.0127 0.7324 1.2476
H 1.9570 0.8315 -1.6574
H 2.6580 1.6683 -0.2845
H 1.0578 2.1302 -0.8749
H 1.6171 -1.6763 1.0901
H 2.2489 -1.4063 -0.5332
H 2.9974 -0.5988 0.8425

## O=C[C@@H]1NCCC[C@@H]1C[C@@H]1CNC[C@H]1Br, C11H19BrN2O

Harmonic vibrations (cm^-1): 17, 25, 60, 92, 95, 123, 170, 181, 200, 242, 282, 285, 322, 348, 353, 378, 438, 467, 542, 591, 618, 670, 714, 744, 784, 788, 822, 853, 871, 891, 904, 913, 937, 959, 965, 992, 1004, 1019, 1038, 1073, 1085, 1097, 1127, 1132, 1143, 1149, 1182, 1192, 1196, 1205, 1242, 1247, 1274, 1278, 1300, 1308, 1313, 1323, 1337, 1340, 1357, 1365, 1384, 1387, 1399, 1401, 1410, 1427, 1475, 1487, 1488, 1491, 1496, 1504, 1507, 1523, 1772, 2929, 2984, 2997, 2998, 3002, 3021, 3027, 3030, 3041, 3050, 3076, 3090, 3095, 3096, 3121, 3128, 3139, 3504, 3528
Zero-point energy: 187.2 kcal/mol
Entropy at 298.15 K (vibrations below 60 cm^-1 counted as 60): 515.8 J/(mol K)
Rotational constants (GHz): 0.808, 0.227, 0.194

34
O=C[C@@H]1NCCC[C@@H]1C[C@@H]1CNC[C@H]1Br C11H19BrN2O
O -0.3894 1.6166 -3.7166
C -0.3137 0.7966 -2.8334
C -1.1602 0.8377 -1.5695
N -1.9387 2.0527 -1.4208
C -1.1173 3.2377 -1.1546
C -0.3275 3.0386 0.1259
C 0.5267 1.7806 0.0246
C -0.3477 0.5694 -0.2924
C 0.4512 -0.7321 -0.3573
C 0.8814 -1.2558 1.0111
C 1.8645 -2.4541 0.8961
N 1.3829 -3.5263 1.7693
C -0.0627 -3.3517 1.7508
C -0.2992 -1.8432 1.8020
Br -0.2499 -1.2434 3.6683
H 0.3613 -0.0713 -2.9408
H -1.8584 -0.0020 -1.6884
H -2.4648 2.2072 -2.2713
H -1.7911 4.0880 -1.0586
H -0.4242 3.4523 -1.9765
H -1.0183 2.9400 0.9658
H 0.2986 3.9120 0.3103
H 1.0760 1.6181 0.9531
H 1.2717 1.9048 -0.7702
H -1.0924 0.4847 0.5052
H -0.1338 -1.5119 -0.8600
H 1.3509 -0.5874 -0.9628
H 1.3388 -0.4471 1.5772
H 2.8877 -2.1850 1.1469
H 1.8582 -2.8231 -0.1328
H 1.7076 -3.3523 2.7138
H -0.4422 -3.7217 0.7930
H -0.5516 -3.8988 2.5511
H -1.2742 -1.5299 1.4414

## O=C[C@@H]1NCCC[C@H]1C[C@@H]1CNC[C@@H]1Br, C11H19BrN2O

Harmonic vibrations (cm^-1): 37, 58, 78, 89, 105, 125, 137, 159, 188, 242, 256, 314, 326, 344, 355, 388, 449, 450, 506, 560, 629, 662, 704, 745, 764, 788, 847, 860, 877, 881, 907, 920, 938, 944, 962, 995, 1004, 1018, 1044, 1056, 1089, 1102, 1119, 1135, 1148, 1158, 1174, 1187, 1189, 1228, 1246, 1257, 1269, 1282, 1286, 1302, 1326, 1329, 1342, 1351, 1366, 1375, 1385, 1390, 1396, 1405, 1411, 1420, 1471, 1486, 1489, 1492, 1501, 1502, 1507, 1522, 1776, 2964, 3006, 3014, 3017, 3022, 3024, 3028, 3029, 3041, 3044, 3063, 3076, 3086, 3093, 3095, 3127, 3130, 3480, 3556
Zero-point energy: 187.3 kcal/mol
Entropy at 298.15 K (vibrations below 60 cm^-1 counted as 60): 514.2 J/(mol K)
Rotational constants (GHz): 0.707, 0.331, 0.275

34
O=C[C@@H]1NCCC[C@H]1C[C@@H]1CNC[C@@H]1Br C11H19BrN2O
O -0.2436 3.0631 -1.4249
C 0.6690 2.6194 -0.7709
C 1.0801 1.1605 -0.7810
N 2.2967 1.1415 -1.6006
C 2.8471 -0.2059 -1.7278
C 1.8341 -1.2062 -2.2706
C 0.5796 -1.1989 -1.4053
C -0.0094 0.2069 -1.2740
C -1.3052 0.2312 -0.4495
C -1.3198 -0.5229 0.8729
C -2.7178 -0.5500 1.5200
N -2.5154 -0.7314 2.9726
C -1.0717 -0.8064 3.1980
C -0.4301 -0.0763 2.0275
Br -0.5563 1.8584 2.3321
H 1.3202 3.2808 -0.1769
H 1.3918 0.8995 0.2352
H 2.0583 1.4814 -2.5274
H 3.1800 -0.5195 -0.7344
H 3.7306 -0.1551 -2.3633
H 1.5759 -0.9303 -3.2970
H 2.2705 -2.2064 -2.3052
H -0.1743 -1.8791 -1.8084
H 0.8453 -1.5766 -0.4123
H -0.2781 0.5571 -2.2764
H -2.0895 -0.2162 -1.0675
H -1.6102 1.2639 -0.2780
H -1.0217 -1.5611 0.6925
H -3.2403 0.3871 1.3209
H -3.3141 -1.3618 1.1039
H -2.8683 0.0832 3.4531
H -0.7425 -1.8493 3.1562
H -0.8000 -0.4028 4.1695
H 0.6290 -0.2775 1.8972

## CC(C)[C@@H]1CCC[C@H](C2CC2)N1, C11H21N

Harmonic vibrations (cm^-1): 55, 70, 107, 121, 153, 216, 230, 249, 260, 273, 312, 326, 407, 413, 434, 472, 539, 549, 584, 781, 797, 816, 838, 851, 870, 887, 919, 931, 934, 956, 973, 981, 997, 1022, 1048, 1075, 1078, 1082, 1111, 1137, 1138, 1162, 1176, 1200, 1205, 1210, 1220, 1230, 1252, 1296, 1311, 1325, 1337, 1353, 1364, 1377, 1382, 1390, 1406, 1417, 1420, 1443, 1472, 1477, 1487, 1494, 1496, 1500, 1504, 1511, 1519, 1522, 2886, 2892, 2992, 3020, 3030, 3031, 3035, 3042, 3075, 3084, 3093, 3104, 3107, 3109, 3127, 3137, 3144, 3163, 3225, 3238, 3495
Zero-point energy: 192.2 kcal/mol
Entropy at 298.15 K (vibrations below 60 cm^-1 counted as 60): 459.6 J/(mol K)
Rotational constants (GHz): 1.617, 0.528, 0.449

33
CC(C)[C@@H]1CCC[C@H](C2CC2)N1 C11H21N
C 1.0999 -2.5916 -2.2058
C 0.0562 -2.0228 -1.2522
C -0.3233 -3.0491 -0.1906
C 0.5046 -0.6824 -0.6620
C 1.6782 -0.7769 0.3055
C 2.0435 0.6045 0.8392
C 0.8238 1.2775 1.4562
C -0.3314 1.3076 0.4668
C -1.5708 1.9135 1.0581
C -2.5972 2.5137 0.1393
C -1.7507 3.4010 1.0134
N -0.6166 -0.0563 0.0351
H 1.3846 -1.8643 -2.9667
H 0.7139 -3.4769 -2.7110
H 2.0011 -2.8885 -1.6684
H -0.8424 -1.8029 -1.8413
H -0.7850 -3.9204 -0.6556
H 0.5592 -3.3951 0.3488
H -1.0203 -2.6280 0.5312
H 0.8309 -0.0504 -1.5083
H 1.3967 -1.4219 1.1401
H 2.5372 -1.2283 -0.1929
H 2.4178 1.2217 0.0167
H 2.8490 0.5292 1.5708
H 1.0557 2.2963 1.7717
H 0.5011 0.7193 2.3391
H -0.0250 1.9366 -0.3902
H -1.9451 1.4003 1.9344
H -2.3772 2.5094 -0.9192
H -3.6411 2.4007 0.3873
H -0.9769 3.9809 0.5314
H -2.2242 3.8836 1.8543
H -1.4260 -0.0402 -0.5754

## C=C(/C=C/N)CC(=O)O, C6H9NO2

Harmonic vibrations (cm^-1): 33, 87, 130, 156, 193, 217, 341, 383, 415, 451, 533, 540, 575, 595, 637, 706, 735, 848, 885, 905, 907, 964, 975, 1005, 1098, 1156, 1232, 1242, 1305, 1333, 1365, 1378, 1391, 1458, 1483, 1647, 1668, 1717, 1806, 3074, 3132, 3143, 3150, 3196, 3241, 3574, 3685, 3774
Zero-point energy: 92.2 kcal/mol
Entropy at 298.15 K (vibrations below 60 cm^-1 counted as 60): 401.6 J/(mol K)
Rotational constants (GHz): 1.974, 1.267, 0.870

18
C=C(/C=C/N)CC(=O)O C6H9NO2
C -0.7138 2.1608 0.6902
C -0.5312 0.8717 0.3651
C -0.5245 0.4321 -1.0208
C -0.3832 -0.8443 -1.4198
N -0.4633 -1.2746 -2.7346
C -0.3286 -0.1566 1.4523
C 1.0549 -0.7564 1.4430
O 1.3195 -1.9081 1.2077
O 1.9993 0.1533 1.7459
H -0.7127 2.4867 1.7200
H -0.8646 2.9102 -0.0745
H -0.6549 1.2053 -1.7709
H -0.2428 -1.6437 -0.7050
H 0.0620 -2.1047 -2.9449
H -0.3464 -0.5593 -3.4324
H -1.0345 -0.9783 1.3512
H -0.4786 0.3191 2.4202
H 2.8434 -0.3132 1.7073

## C=C(/C=C\N)CC(=O)O, C6H9NO2

Harmonic vibrations (cm^-1): 39, 81, 135, 171, 208, 325, 360, 392, 455, 472, 562, 584, 652, 686, 696, 710, 748, 791, 869, 892, 920, 964, 967, 991, 1086, 1146, 1210, 1245, 1301, 1342, 1362, 1400, 1420, 1480, 1500, 1643, 1687, 1713, 1791, 3089, 3149, 3151, 3166, 3186, 3242, 3503, 3668, 3765
Zero-point energy: 92.8 kcal/mol
Entropy at 298.15 K (vibrations below 60 cm^-1 counted as 60): 393.3 J/(mol K)
Rotational constants (GHz): 2.120, 1.437, 0.932

18
C=C(/C=C\N)CC(=O)O C6H9NO2
C -1.6391 0.9641 -1.2829
C -0.8740 0.1505 -0.5362
C -1.3607 -0.3724 0.7337
C -0.7261 -1.0857 1.6892
N 0.5966 -1.4827 1.7572
C 0.4851 -0.2646 -1.0733
C 1.5508 0.6885 -0.6077
O 2.1987 0.5796 0.4074
O 1.7046 1.7278 -1.4421
H -2.6139 1.2794 -0.9384
H -1.3018 1.3269 -2.2433
H -2.4079 -0.1817 0.9268
H -1.3329 -1.4412 2.5120
H 0.8673 -1.8366 2.6567
H 1.2865 -0.8497 1.3751
H 0.4571 -0.2452 -2.1595
H 0.7449 -1.2642 -0.7340
H 2.3648 2.3074 -1.0404